**Bonds broken and formed, calculated (gas phase, 298.15 K, bond dissociation enthalpies in kcal/mol, machine-learned potential, ±0.6 kcal/mol)**

c1ccc(C2COOC2)cc1 + CCl → C + Clc1cccc(C2COOC2)c1: ΔH -5.2 kcal/mol
  broken: H-C in c1ccc(C2COOC2)cc1 112.7, C-Cl in CCl 83.6
  formed: H-C in C 104.7, C-Cl in Clc1cccc(C2COOC2)c1 96.8